# Calculated enthalpies of homolysis (isolated molecules, 298.15 K, some bonds left out, ±0.02 eV)

## O=CC1CCCC([N+](=O)[O-])C1

bond: radicals formed; enthalpy of homolysis (eV)
C-H: O=CC1CC[CH]C([N+](=O)[O-])C1 + hydrogen atom ([H]); 4.364
C-H: O=CC1[CH]CCC([N+](=O)[O-])C1 + hydrogen atom ([H]); 4.315
C-H: O=CC1C[CH]CC([N+](=O)[O-])C1 + hydrogen atom ([H]); 4.310
C-H: O=CC1CCC[C]([N+](=O)[O-])C1 + hydrogen atom ([H]); 4.099
C-H: O=[C]C1CCCC([N+](=O)[O-])C1 + hydrogen atom ([H]); 3.891
C-H: O=C[C]1CCCC([N+](=O)[O-])C1 + hydrogen atom ([H]); 3.797
C-C: formyl radical ([CH]=O) + O=[N+]([O-])C1C[CH]CCC1; 3.557
C-N: O=CC1C[CH]CCC1 + O=[N+][O-]; 2.701

## O=CC1CCCC(c2ccccc2)C1

C-H: O=CC1CCCC(c2cc[c]cc2)C1 + hydrogen atom ([H]); 4.898
C-H: O=CC1CCCC(c2c[c]ccc2)C1 + hydrogen atom ([H]); 4.876
C-H: O=CC1CCCC(c2[c]cccc2)C1 + hydrogen atom ([H]); 4.857
C-C: O=CC1C[CH]CCC1 + phenyl radical ([c]1ccccc1); 4.418
C-H: O=CC1[CH]CCC(c2ccccc2)C1 + hydrogen atom ([H]); 4.316
C-H: O=CC1[CH]C(c2ccccc2)CCC1 + hydrogen atom ([H]); 4.312
C-H: O=CC1CC[CH]C(c2ccccc2)C1 + hydrogen atom ([H]); 4.299
C-H: O=CC1C[CH]CC(c2ccccc2)C1 + hydrogen atom ([H]); 4.293
C-H: O=[C]C1CCCC(c2ccccc2)C1 + hydrogen atom ([H]); 3.871
C-H: O=CC1CCC[C](c2ccccc2)C1 + hydrogen atom ([H]); 3.836
C-H: O=C[C]1CCCC(c2ccccc2)C1 + hydrogen atom ([H]); 3.754
C-C: formyl radical ([CH]=O) + [CH]1CCCC(c2ccccc2)C1; 3.590

## O=NOC1CCCC(Cl)C1

C-H: O=NOC1[CH]CCC(Cl)C1 + hydrogen atom ([H]); 4.343
C-H: O=NOC1[CH]C(Cl)CCC1 + hydrogen atom ([H]); 4.310
C-H: O=NOC1C[CH]CC(Cl)C1 + hydrogen atom ([H]); 4.307
C-H: O=NOC1CC[CH]C(Cl)C1 + hydrogen atom ([H]); 4.266
C-H: O=NO[C]1CCCC(Cl)C1 + hydrogen atom ([H]); 4.226
C-H: O=NOC1CCC[C](Cl)C1 + hydrogen atom ([H]); 4.188
C-Cl: O=NOC1C[CH]CCC1 + chlorine atom ([Cl]); 3.694
C-O: [O]N=O + ClC1C[CH]CCC1; 2.642
N-O: [N]=O + [O]C1CCCC(Cl)C1; 1.839

## O=NOC1CCCCC1

C-H: O=NOC1[CH]CCCC1 + hydrogen atom ([H]); 4.345
C-H: O=NOC1CC[CH]CC1 + hydrogen atom ([H]); 4.309
C-H: O=NOC1C[CH]CCC1 + hydrogen atom ([H]); 4.297
C-O: [O]N=O + [CH]1CCCCC1; 2.697
N-O: [N]=O + [O]C1CCCCC1; 1.840